**Acidities of CS(=O)c1c[nH]c(=O)nc1N (computed, isolated molecules, 298.15 K, ±2 kJ/mol)**

ion formed,atom,deprotonation enthalpy (kJ/mol)
CS(=O)c1c[n-]c(=O)nc1N,N,1392
CS(=O)c1c[nH]c(=O)nc1[NH-],N,1410
[CH2-]S(=O)c1c[nH]c(=O)nc1N,C,1489